Geometry, computed (gas phase, Å, at the energy minimum)

49
C16H28N4O
H 4.592 1.347 -1.841
H 1.614 -3.156 0.094
C -3.863 0.897 0.288
C 0.597 -1.254 -0.063
C 3.383 -0.186 -0.086
H -3.773 -2.526 0.305
H 1.137 1.506 -2.110
C -3.009 -0.999 1.775
C 0.345 -0.212 -1.161
N -1.549 -2.328 2.459
H -1.294 0.887 -2.025
C 1.142 1.907 -0.030
C 1.771 -2.182 -0.371
H 4.466 -0.028 -0.072
H -0.419 3.137 0.813
H 3.317 -1.954 1.096
H 1.807 -2.366 -1.447
N -2.007 -1.100 2.651
H 0.725 -0.775 0.913
H -4.801 1.444 0.182
H -4.886 -0.068 1.915
H -3.542 0.931 2.431
H 1.315 1.402 0.924
H -0.772 -2.689 2.982
C 2.812 0.467 -1.343
C -0.283 2.447 -0.023
C -2.721 1.887 0.070
H 3.306 2.070 -2.518
O 4.066 -2.423 -0.769
H 1.869 2.716 -0.094
C -3.095 -2.218 1.080
N -2.155 -3.047 1.533
H -0.304 -1.865 0.019
H 2.836 -0.277 -2.150
C 1.358 0.940 -1.194
H -2.883 2.403 -0.882
H -3.867 0.135 -0.494
H -1.135 0.787 1.010
H -0.466 3.019 -0.940
N 3.638 1.637 -1.664
H 0.430 -0.750 -2.112
C -1.080 0.349 -1.093
H 3.008 0.324 0.801
H 4.953 -2.256 -0.444
C -1.305 1.317 0.066
C -3.863 0.221 1.667
H -2.783 2.654 0.848
C 3.150 -1.687 0.046
H -1.784 -0.485 -1.041

Structure: N[C@H]1C[C@H](O)CC[C@H]2C[C@H](CCCc3cn[nH]n3)CC[C@H]21

49
C16H28N4O
O -5.241 -0.427 -2.566
N 5.448 -1.122 3.852
C -1.895 0.831 0.018
H -3.904 1.072 -3.068
H -0.762 -0.472 -2.979
H 0.471 0.843 2.560
H 0.853 -0.641 -1.438
H -5.169 -0.828 -3.434
H -5.121 1.599 -1.051
H -2.926 -1.218 -3.309
C -4.031 0.290 -2.312
H -1.987 3.382 -0.791
H -3.484 3.420 -1.405
H 4.839 -2.490 0.005
N -2.692 2.811 -1.240
H 3.655 -3.125 1.139
H -0.360 1.508 -1.296
C -2.822 -0.633 -2.391
C -1.502 0.136 -2.455
H -0.564 -0.491 2.076
H 2.349 -0.607 2.055
H 6.042 0.158 1.089
N 4.690 -1.967 3.167
N 6.073 -0.190 3.156
C -1.141 1.391 1.226
C 0.150 -0.443 -0.625
C -3.095 1.717 -0.349
H 1.390 -1.907 1.382
C 4.113 -2.207 0.770
C 3.044 -1.303 0.150
C 0.907 0.040 0.609
H -1.666 1.024 -3.066
H -4.542 0.149 -0.259
C -4.255 0.938 -0.959
H -2.844 -1.350 -1.566
H 2.648 -1.796 -0.739
H 1.458 0.946 0.324
H -1.845 1.605 2.032
H 3.509 -0.372 -0.187
C 4.827 -1.555 1.905
C -0.892 0.568 -1.113
H -2.310 -0.134 0.332
H -3.482 2.104 0.604
H -0.669 2.343 0.954
C 5.689 -0.445 1.907
H -0.344 -1.396 -0.396
C 1.917 -0.982 1.123
H 5.549 -1.194 4.847
C -0.074 0.420 1.713

Structure: N[C@H]1C[C@H](O)CC[C@@H]2C[C@H](CCCc3cn[nH]n3)CC[C@H]21

34
C9H20N4O
H -1.060 1.578 -0.237
H -3.104 0.048 0.343
H -0.816 3.041 0.714
H 2.850 0.503 -0.581
H 1.062 -2.550 -0.587
H -3.239 2.503 0.405
H -2.505 -1.257 2.362
N 3.201 -0.182 -1.253
C 1.030 -0.853 -2.010
H 0.754 -1.582 -2.769
C -1.174 2.014 0.768
N -0.389 1.319 1.784
C 2.314 -0.100 -2.429
H 3.101 -1.670 -3.408
C -0.397 -0.948 0.729
H 3.288 -1.630 0.153
H -1.005 -0.676 -0.140
C -2.220 -0.204 2.303
H -2.762 2.515 2.104
N 2.855 -1.493 -0.750
H -0.598 -2.002 0.957
O 0.977 -0.770 0.443
H 3.766 -0.250 -3.817
C -0.741 -0.089 1.941
H 0.594 1.380 1.558
C -3.117 0.543 1.318
H -0.143 -0.468 2.773
N 2.883 -0.701 -3.613
H 2.128 0.953 -2.631
H 0.192 -0.175 -1.864
H -2.352 0.225 3.297
H -4.150 0.516 1.666
C -2.643 1.984 1.157
C 1.418 -1.521 -0.686

Structure: N[C@H]1C[C@H](OC[C@@H]2CCCCN2)NN1

34
C9H20N4O
H 2.548 0.118 -2.630
H 2.370 -1.997 -0.443
C 1.236 1.113 -0.472
H 0.214 -0.553 -1.018
N -2.776 1.075 -0.298
N -1.693 -1.995 0.410
C -2.719 -0.098 1.725
H 3.985 -0.575 0.790
H -2.112 -0.461 2.550
H 1.783 1.893 -1.015
C 2.152 0.562 0.621
C -2.850 -1.132 0.599
H -1.789 -2.847 0.945
C 3.360 -0.140 0.009
H 3.977 0.595 -0.518
H 0.255 2.591 0.756
N 0.840 0.112 -1.459
C -2.102 1.076 0.986
H 1.584 -0.146 1.231
N -3.066 -0.301 -0.609
H -3.717 -1.774 0.747
O -0.733 0.781 0.827
H 2.470 1.374 1.280
H -3.664 1.553 -0.202
H -0.857 -1.519 0.725
H 1.604 -1.362 -2.704
C -0.010 1.763 0.090
C 1.982 -0.598 -2.026
C 2.908 -1.209 -0.979
H -3.700 0.194 2.100
H -2.381 -0.596 -1.293
H -0.630 2.129 -0.728
H -2.238 2.050 1.467
H 3.767 -1.676 -1.465

Structure: N[C@H]1C[C@@H](OC[C@H]2CCCCN2)NN1

34
C9H20N4O
C -3.199 -2.089 0.100
H -2.286 -2.058 -1.903
C 3.035 2.421 -0.338
H -2.507 -0.201 -0.126
N -1.139 -2.465 1.155
C 1.261 0.655 -0.491
H 1.136 -1.073 0.750
H -0.524 1.211 0.274
H 1.044 0.914 -1.541
O -0.424 -1.020 -0.623
H 4.076 2.619 -0.080
H 0.418 3.193 -0.786
C -0.868 -2.323 -0.284
C 2.733 0.931 -0.219
H -0.792 -1.639 1.627
C 0.651 2.877 0.243
H -0.097 -3.036 -0.587
H 2.296 3.003 1.599
H -2.341 -3.648 -1.113
C -2.210 -2.579 -0.953
N 0.449 1.444 0.427
H 2.257 4.299 0.403
H -0.025 3.408 0.913
H -3.837 -0.310 0.816
H 2.964 0.590 0.794
N -3.403 -0.663 -0.026
N -2.570 -2.492 1.367
H -4.166 -2.589 0.038
H -2.797 -3.465 1.536
C 0.942 -0.806 -0.294
H 1.576 -1.426 -0.937
H 2.899 2.731 -1.379
H 3.349 0.357 -0.913
C 2.096 3.230 0.550

Structure: N[C@H]1C[C@@H](OC[C@@H]2CCCCN2)NN1

32
C8H14N6O3S
N -0.061 -1.311 -0.680
N 4.440 0.276 2.054
C 3.738 1.111 2.815
C -2.672 0.021 -0.490
H 4.129 1.304 3.802
N 2.515 0.306 -0.865
O 1.073 2.218 -1.623
C -0.194 0.134 -0.712
H -0.145 -1.655 -1.632
H 1.965 2.341 2.978
H -1.572 1.704 -1.282
H -1.016 -1.544 1.156
H -1.031 -2.969 0.119
H -2.755 -2.972 -1.624
C 2.556 1.682 2.356
O 1.229 0.094 -2.903
C -1.136 -1.883 0.127
N 4.010 0.019 0.831
N 2.099 1.429 1.140
H -3.278 -1.865 0.336
S 1.155 0.799 -1.663
H -1.598 0.286 -2.336
H -2.707 1.602 0.802
H -3.480 0.293 1.371
H -0.059 0.530 0.295
N -2.662 0.592 0.856
C -1.518 0.615 -1.299
H -3.602 0.212 -1.034
C -2.524 -1.494 -0.369
C 2.878 0.612 0.427
O -2.769 -2.014 -1.670
H 2.992 -0.477 -1.285

Structure: N[C@H]1C[C@H](S(=O)(=O)Nc2nccnn2)NC[C@@H]1O